Calculated bonds broken and formed (gas phase, 298.15 K, bond dissociation enthalpies in kJ/mol, machine-learned potential, ±2 kJ/mol)

CC(=O)Oc1cc2cccc(Cl)c2[nH]1 + [H][H] (hydrogen) → O=COc1cc2cccc(Cl)c2[nH]1 + C (methane): ΔH -19.1 kJ/mol
  broken: C-C in CC(=O)Oc1cc2cccc(Cl)c2[nH]1 399.7, H-H in [H][H] (hydrogen) 435.4
  formed: C-H in O=COc1cc2cccc(Cl)c2[nH]1 416.2, C-H in C (methane) 438.0